**Computed heats of reaction (gas phase, 298.15 K, ±0.8 kcal/mol)**

reaction: type, reaction enthalpy (kcal/mol)
CC(=O)c1cc(N(C)C)c(Cl)c(S(C)(=O)=O)c1 + Cl ⇌ CC(=O)c1cc(N(C)C)cc(S(C)(=O)=O)c1 + ClCl: reverse of the chlorination of the aromatic ring, 22.5
CC#CC(C=Cc1ccc(Cl)cc1)OC(Br)CBr ⇌ C=COC(C#CC)C=Cc1ccc(Cl)cc1 + BrBr: reverse of the addition of bromine to the C=C bond, 29.5
CC(C)c1ccnc(C2(Cl)CC2)n1 + Cl ⇌ CC(C)c1ccnc(C2CC2)n1 + ClCl: reverse of the chlorination of a saturated carbon, 25.5
O=C1CC(CC2CC=CCC2)C(=O)O1 ⇌ C=CCC1CC(=O)OC1=O + C=CC=C: reverse of the Diels-Alder reaction with 1,3-butadiene, 39.4
NCC1C=CC(Br)C1Br ⇌ NCC1C=CC=C1 + BrBr: reverse of the addition of bromine to the C=C bond, 26.2
COC(=O)N1CCN(N(C)CCl)CC1 + Cl ⇌ COC(=O)N1CCN(N(C)C)CC1 + ClCl: reverse of the chlorination of a saturated carbon, 32.7